Calculated conformers (gas phase, atoms numbered as in the SMILES, hydrogens last, ±0.4 kJ/mol)

**CCOC(=O)CC=O**

conformer: shape | relative energy (kJ/mol)
- 1: C1-C2-O3-C4 -179°; C2-O3-C4-O5 0°; O3-C4-C6-C7 173°; C4-C6-C7-O8 -139° | 0.0
- 2: C1-C2-O3-C4 84°; C2-O3-C4-O5 1°; O3-C4-C6-C7 175°; C4-C6-C7-O8 -137° | 0.4
- 3: C1-C2-O3-C4 82°; C2-O3-C4-O5 1°; O3-C4-C6-C7 -171°; C4-C6-C7-O8 139° | 0.4
- 4: C1-C2-O3-C4 80°; C2-O3-C4-O5 6°; O3-C4-C6-C7 82°; C4-C6-C7-O8 0° | 0.9
- 5: C1-C2-O3-C4 -179°; C2-O3-C4-O5 0°; O3-C4-C6-C7 -26°; C4-C6-C7-O8 130° | 2.7

**CCOC(=O)CCO**

- 1: C1-C2-O3-C4 179°; C2-O3-C4-O5 -1°; O3-C4-C6-C7 168°; C4-C6-C7-O8 64°; C6-C7-O8-H18 -63°; hydrogen bond O8-H···O5 2.12 Å | 0.0
- 2: C1-C2-O3-C4 82°; C2-O3-C4-O5 0°; O3-C4-C6-C7 170°; C4-C6-C7-O8 64°; C6-C7-O8-H18 -63°; hydrogen bond O8-H···O5 2.13 Å | 0.5
- 3: C1-C2-O3-C4 -179°; C2-O3-C4-O5 0°; O3-C4-C6-C7 48°; C4-C6-C7-O8 -74°; C6-C7-O8-H18 54° | 8.9
- 4: C1-C2-O3-C4 83°; C2-O3-C4-O5 1°; O3-C4-C6-C7 53°; C4-C6-C7-O8 -75°; C6-C7-O8-H18 52° | 9.4
- 5: C1-C2-O3-C4 -179°; C2-O3-C4-O5 0°; O3-C4-C6-C7 180°; C4-C6-C7-O8 -179°; C6-C7-O8-H18 -180° | 11.8

**CCOC(=O)CCOC**

- 1: C1-C2-O3-C4 178°; C2-O3-C4-O5 0°; O3-C4-C6-C7 143°; C4-C6-C7-O8 -69°; C6-C7-O8-C9 173° | 0.0
- 2: C1-C2-O3-C4 178°; C2-O3-C4-O5 0°; O3-C4-C6-C7 139°; C4-C6-C7-O8 -67°; C6-C7-O8-C9 174° | 0.1
- 3: C1-C2-O3-C4 82°; C2-O3-C4-O5 0°; O3-C4-C6-C7 143°; C4-C6-C7-O8 -69°; C6-C7-O8-C9 174° | 0.2
- 4: C1-C2-O3-C4 179°; C2-O3-C4-O5 0°; O3-C4-C6-C7 -179°; C4-C6-C7-O8 -179°; C6-C7-O8-C9 -180° | 0.9
- 5: C1-C2-O3-C4 83°; C2-O3-C4-O5 1°; O3-C4-C6-C7 -179°; C4-C6-C7-O8 -180°; C6-C7-O8-C9 180° | 1.3

**CCOC(=O)CF**

- 1: C1-C2-O3-C4 -179°; C2-O3-C4-O5 0°; O3-C4-C6-F7 -179° | 0.0
- 2: C1-C2-O3-C4 -83°; C2-O3-C4-O5 -2°; O3-C4-C6-F7 179° | 0.1
- 3: C1-C2-O3-C4 -180°; C2-O3-C4-O5 0°; O3-C4-C6-F7 -1° | 0.1
- 4: C1-C2-O3-C4 159°; C2-O3-C4-O5 -171°; O3-C4-C6-F7 44° | 32.4

**CCOC(=O)CN(C)C**

- 1: C1-C2-O3-C4 179°; C2-O3-C4-O5 0°; O3-C4-C6-N7 -180°; C4-C6-N7-C8 65° | 0.0
- 2: C1-C2-O3-C4 83°; C2-O3-C4-O5 1°; O3-C4-C6-N7 -180°; C4-C6-N7-C8 65° | 0.3
- 3: C1-C2-O3-C4 -178°; C2-O3-C4-O5 1°; O3-C4-C6-N7 -175°; C4-C6-N7-C8 -168° | 2.7
- 4: C1-C2-O3-C4 -82°; C2-O3-C4-O5 -1°; O3-C4-C6-N7 -180°; C4-C6-N7-C8 167° | 2.8
- 5: C1-C2-O3-C4 -81°; C2-O3-C4-O5 -1°; O3-C4-C6-N7 -177°; C4-C6-N7-C8 -168° | 2.9

**CCOC(=O)Cc1ccncc1**

- 1: C1-C2-O3-C4 81°; C2-O3-C4-O5 4°; O3-C4-C6-C7 86°; C4-C6-C7-C8 78° | 0.0
- 2: C1-C2-O3-C4 178°; C2-O3-C4-O5 2°; O3-C4-C6-C7 85°; C4-C6-C7-C8 78° | 0.4
- 3: C1-C2-O3-C4 -178°; C2-O3-C4-O5 -2°; O3-C4-C6-C7 -81°; C4-C6-C7-C8 -82° | 0.5
- 4: C1-C2-O3-C4 -83°; C2-O3-C4-O5 1°; O3-C4-C6-C7 84°; C4-C6-C7-C8 -98° | 1.1